Calculated geometry and vibrations (gas phase, Å, at the energy minimum):

CS(=O)(=O)/C(=C(/CCO)c1nnns1)c1nccnn1, C9H10N6O3S2:

Vibrational wavenumbers, cm⁻¹: 34, 50, 62, 68, 73, 81, 93, 102, 143, 168, 181, 226, 233, 240, 256, 272, 281, 319, 360, 377, 400, 450, 474, 508, 544, 588, 597, 614, 628, 645, 670, 691, 706, 745, 760, 801, 834, 877, 883, 900, 935, 975, 991, 997, 1008, 1026, 1035, 1056, 1077, 1108, 1113, 1119, 1180, 1187, 1199, 1259, 1264, 1300, 1320, 1351, 1353, 1382, 1391, 1393, 1440, 1456, 1462, 1466, 1470, 1492, 1530, 1578, 1591, 1690, 3024, 3052, 3054, 3090, 3126, 3161, 3173, 3187, 3214, 3676
Zero-point energy: 131.4 kcal/mol
Entropy at 298.15 K (vibrations below 60 cm^-1 counted as 60): 587.7 J/(mol K)
Rotational constants (GHz): 0.500, 0.248, 0.192

30
CS(=O)(=O)/C(=C(/CCO)c1nnns1)c1nccnn1
C 2.6881 1.3580 -0.9705
S 1.4803 0.2826 -1.6638
O 0.7549 0.9977 -2.6690
O 2.0917 -0.9737 -1.9760
C 0.3781 -0.0364 -0.2894
C -0.6633 0.7539 0.0114
C -1.6025 0.4829 1.1553
C -2.9670 -0.0195 0.6611
O -2.8520 -0.9424 -0.3958
C -0.9620 1.9754 -0.7622
N -0.3217 3.1031 -0.5675
N -0.8160 4.0846 -1.3668
N -1.7853 3.7464 -2.1238
S -2.1883 2.1326 -1.9195
C 0.6897 -1.2839 0.4433
N 1.9257 -1.4076 0.9531
C 2.1663 -2.5619 1.5438
C 1.1779 -3.5460 1.6198
N -0.0356 -3.3501 1.1285
N -0.2831 -2.1920 0.5173
H 3.1551 0.8471 -0.1328
H 3.4081 1.5474 -1.7645
H 2.1911 2.2763 -0.6657
H -1.7432 1.4067 1.7203
H -1.1614 -0.2525 1.8234
H -3.5586 0.8116 0.2794
H -3.5055 -0.4430 1.5134
H -2.1633 -1.5830 -0.1658
H 3.1489 -2.7133 1.9706
H 1.3530 -4.5010 2.0925

CS(=O)(=O)/C(=C/C=N/O)ONc1nnns1, C5H7N5O4S2:

Vibrational wavenumbers, cm⁻¹: 27, 28, 49, 70, 86, 114, 124, 156, 174, 202, 216, 238, 281, 301, 330, 352, 370, 404, 465, 471, 492, 541, 543, 580, 597, 632, 650, 716, 744, 761, 822, 854, 942, 944, 953, 974, 980, 994, 1027, 1076, 1084, 1171, 1195, 1273, 1283, 1315, 1346, 1354, 1373, 1407, 1451, 1458, 1464, 1515, 1644, 1692, 3061, 3155, 3167, 3180, 3209, 3461, 3828
Zero-point energy: 93.4 kcal/mol
Entropy at 298.15 K (vibrations below 60 cm^-1 counted as 60): 541.4 J/(mol K)
Rotational constants (GHz): 0.495, 0.302, 0.204

23
CS(=O)(=O)/C(=C/C=N/O)ONc1nnns1
C 3.0823 -0.2920 -1.2374
S 1.5273 0.1293 -1.9517
O 1.3195 -0.6619 -3.1228
O 1.4459 1.5636 -2.0000
C 0.3634 -0.3777 -0.7200
C -0.4596 -1.4157 -0.8954
C -1.4602 -1.8028 0.0727
N -2.1906 -2.8174 -0.2131
O -3.0980 -3.0636 0.8004
O 0.4115 0.3799 0.4262
N -0.3417 1.5964 0.2320
C -0.6915 2.0897 1.4683
N -0.9730 3.3536 1.6579
N -1.3987 3.5547 2.9293
N -1.4356 2.5346 3.6882
S -0.9249 1.1441 2.8637
H 3.1642 0.1943 -0.2691
H 3.1511 -1.3724 -1.1528
H 3.8370 0.0919 -1.9207
H -0.3788 -1.9868 -1.8100
H -1.5914 -1.2554 1.0002
H -3.5916 -3.8194 0.4717
H 0.2335 2.2331 -0.3175

CS(=O)(=O)/C(=C\C=N/O)ONc1nnns1, C5H7N5O4S2:

Vibrational wavenumbers, cm⁻¹: 22, 25, 47, 58, 75, 130, 145, 156, 204, 210, 218, 243, 268, 305, 351, 367, 383, 428, 472, 506, 535, 545, 564, 579, 609, 636, 651, 712, 726, 755, 790, 825, 922, 932, 940, 943, 980, 981, 1010, 1083, 1153, 1172, 1193, 1282, 1299, 1335, 1345, 1353, 1383, 1394, 1409, 1453, 1466, 1511, 1642, 1677, 3058, 3164, 3181, 3198, 3237, 3504, 3842
Zero-point energy: 93.8 kcal/mol
Entropy at 298.15 K (vibrations below 60 cm^-1 counted as 60): 537.4 J/(mol K)
Rotational constants (GHz): 0.595, 0.283, 0.205

23
CS(=O)(=O)/C(=C\C=N/O)ONc1nnns1
C -1.4501 2.0910 0.3081
S -1.9208 0.4699 0.8125
O -2.1818 0.5009 2.2182
O -2.9021 -0.0318 -0.1012
C -0.4408 -0.5057 0.5355
C 0.5784 -0.6659 1.3897
C 0.6871 -0.1018 2.7246
N 1.7478 -0.1558 3.4479
O 2.7955 -0.8044 2.7986
O -0.4440 -1.2423 -0.6254
N -0.6878 -0.3965 -1.7507
C 0.2374 -0.6706 -2.7387
N 0.0258 -0.3438 -3.9869
N 1.1190 -0.6283 -4.7381
N 2.1097 -1.1438 -4.1286
S 1.7757 -1.3449 -2.4802
H -1.1428 2.0586 -0.7329
H -0.6492 2.4407 0.9539
H -2.3403 2.7044 0.4346
H 1.3973 -1.2853 1.0498
H -0.1516 0.3929 3.1883
H 3.4870 -0.7936 3.4640
H -1.6493 -0.5439 -2.0430